# Conformers of FC(F)(F)c1cccc(NCc2ccccc2)c1, calculated (gas phase, atoms numbered as in the SMILES, hydrogens last, from a machine-learned potential, ±0.4 kJ/mol)

conformer: shape | ΔE (kJ/mol)
1: F1-C2-C5-C6 -16°; C8-C9-N10-C11 164°; C9-N10-C11-C12 79°; N10-C11-C12-C13 -152° | 0.00
2: F1-C2-C5-C6 -86°; C8-C9-N10-C11 -18°; C9-N10-C11-C12 80°; N10-C11-C12-C13 28° | 0.49
3: F1-C2-C5-C6 153°; C8-C9-N10-C11 -165°; C9-N10-C11-C12 172°; N10-C11-C12-C13 74° | 1.34
4: F1-C2-C5-C6 123°; C8-C9-N10-C11 -171°; C9-N10-C11-C12 62°; N10-C11-C12-C13 -155° | 1.45
5: F1-C2-C5-C6 29°; C8-C9-N10-C11 -169°; C9-N10-C11-C12 61°; N10-C11-C12-C13 23° | 1.55